Computed electron affinities of radicals (isolated molecules, 298.15 K, ±0.5 kcal/mol):

radical: anion, electron affinity (kcal/mol)
- CC(=O)NC1CC[C](C(N)=O)C1: CC(=O)NC1CC[C-](C(N)=O)C1, 39.1
- [CH2]C(=O)NC1CCC(C(F)F)C1: [CH2-]C(=O)NC1CCC(C(F)F)C1, 39.9
- [CH2]C(=O)NC1CCC(C(N)=O)C1: [CH2-]C(=O)NC1CCC(C(N)=O)C1, 49.2
- CC(=O)[N]C1CCC(C(F)F)C1: CC(=O)[N-]C1CCC(C(F)F)C1, 69.8
- CC(=O)[N]C1CCC(C(N)=O)C1: CC(=O)[N-]C1CCC(C(N)=O)C1, 77.6
- CC(=O)NC1CCC(C([NH])=O)C1: CC(=O)NC1CCC(C([NH-])=O)C1, 78.1